Geometry and vibrations, computed (isolated molecules, Å, at the energy minimum)

**C[Si](C)(C)[C@@H]1C[C@@H]2C[C@@H]3CCC[C@@H]3C[C@H]2O1, C14H26OSi**

Vibrational wavenumbers, cm⁻¹: 26, 38, 64, 85, 124, 143, 153, 160, 161, 166, 176, 184, 210, 228, 237, 282, 320, 325, 351, 385, 417, 515, 541, 573, 616, 632, 649, 677, 685, 701, 704, 732, 763, 776, 781, 807, 833, 861, 863, 870, 875, 894, 910, 937, 955, 973, 984, 1003, 1022, 1038, 1059, 1063, 1079, 1103, 1114, 1143, 1157, 1172, 1180, 1220, 1225, 1237, 1256, 1266, 1282, 1284, 1286, 1292, 1293, 1298, 1310, 1320, 1326, 1328, 1337, 1344, 1359, 1379, 1388, 1397, 1409, 1431, 1457, 1461, 1462, 1469, 1471, 1479, 1493, 1494, 1498, 1501, 1502, 1523, 2944, 3001, 3002, 3013, 3022, 3024, 3026, 3028, 3028, 3032, 3037, 3046, 3052, 3063, 3068, 3081, 3085, 3093, 3103, 3106, 3108, 3109, 3110, 3113, 3113, 3118
Zero-point energy: 987.4 kJ/mol
Entropy at 298.15 K (vibrations below 60 cm^-1 counted as 60): 562.0 J/(mol K)
Rotational constants (GHz): 1.110, 0.236, 0.229

42
C[Si](C)(C)[C@@H]1C[C@@H]2C[C@@H]3CCC[C@@H]3C[C@H]2O1 C14H26OSi
C 0.1986 2.0490 -3.6527
C 0.4454 -1.0245 -0.6950
H -0.4297 0.8111 -0.0697
H 0.0382 0.4191 -5.0747
H 1.2087 1.6220 2.4104
H -1.3526 -0.2754 5.2406
H -0.5553 1.7179 2.3761
H 2.0100 -0.8953 -2.1959
H -1.4626 -1.8783 4.5130
C -1.8320 -0.2085 -1.3333
C -1.3706 -0.8138 4.2920
H 1.8052 -0.6263 5.1314
H 1.8790 -1.9718 0.6818
H 0.0872 -2.0184 -0.9897
H 2.5867 -0.8907 3.5745
H -0.7548 2.2159 -1.6976
C 0.5814 0.6454 -4.1555
C -0.9932 1.8357 -2.6909
H -1.8877 2.3629 -3.0201
Si 0.1569 -0.4626 3.2820
H 1.7231 -0.2188 0.8361
H -2.1941 -1.2313 -1.4619
H -2.2608 -0.5072 3.7420
H 0.3148 1.9314 3.8956
H 1.4272 0.6510 -1.5976
H 1.6460 0.5506 -4.3718
C 1.1120 -0.3595 -1.8808
C -1.2406 0.3136 -2.6489
C -0.0007 -1.3379 1.6182
C 1.6856 -1.0970 4.1544
H -0.0235 -1.3170 -3.4224
C 1.1736 -1.1435 0.6364
H -2.6831 0.4047 -1.0303
H -1.9414 0.0715 -3.4526
H -0.1750 -2.4106 1.7553
C 0.2996 1.3721 2.9591
H 1.6293 -2.1753 4.3122
C 0.1174 -0.2994 -3.0480
O -1.1892 -0.8102 0.9491
C -0.7633 -0.2192 -0.2695
H 1.0350 2.5050 -3.1235
H -0.0507 2.7138 -4.4778

**C[Si](C)(C)[C@@H]1C[C@@H]2C[C@H]3CCC[C@@H]3C[C@H]2O1, C14H26OSi**

Vibrational wavenumbers, cm⁻¹: 21, 39, 56, 67, 82, 139, 140, 152, 158, 162, 166, 168, 199, 210, 223, 288, 301, 314, 339, 394, 405, 504, 529, 541, 577, 631, 635, 664, 677, 701, 704, 734, 763, 772, 779, 800, 820, 861, 864, 871, 887, 907, 919, 942, 959, 965, 1000, 1021, 1038, 1048, 1067, 1084, 1096, 1123, 1137, 1141, 1149, 1158, 1182, 1214, 1219, 1248, 1262, 1272, 1283, 1286, 1290, 1292, 1297, 1305, 1314, 1315, 1329, 1335, 1337, 1342, 1366, 1380, 1384, 1393, 1402, 1413, 1457, 1461, 1462, 1469, 1471, 1479, 1491, 1493, 1497, 1501, 1502, 1521, 2943, 2986, 2989, 3001, 3014, 3024, 3026, 3027, 3028, 3029, 3036, 3036, 3041, 3064, 3072, 3086, 3092, 3095, 3102, 3107, 3108, 3109, 3110, 3113, 3114, 3118
Zero-point energy: 985.8 kJ/mol
Entropy at 298.15 K (vibrations below 60 cm^-1 counted as 60): 574.1 J/(mol K)
Rotational constants (GHz): 1.283, 0.215, 0.202

42
C[Si](C)(C)[C@@H]1C[C@@H]2C[C@H]3CCC[C@@H]3C[C@H]2O1 C14H26OSi
C 1.1393 -1.0112 -1.5311
C 2.4345 1.0699 -0.8150
C 1.4231 1.4915 0.2586
H -1.2740 -1.6639 -0.3209
H -1.3696 -0.8747 2.9390
H -4.4493 1.8318 1.7192
C 4.6968 0.4568 -1.4775
H -4.5026 0.8493 3.1830
H 2.7079 -0.8971 -0.0513
H 4.1051 -1.6300 -1.9031
H 5.5369 0.0164 -0.9431
H 1.0069 2.4755 0.0391
C -2.2261 -1.4093 2.5260
H -1.9573 -0.8765 -1.7479
H 1.9071 1.5520 1.2354
H 4.1280 1.2033 0.4895
H -1.8549 -2.2900 2.0001
C 0.2841 0.4810 0.2932
H 0.5467 -0.3463 0.9700
C -1.3828 -0.7061 -0.8386
H -3.0383 1.7507 2.7740
H -2.8399 -1.7563 3.3587
H 3.3797 -0.4359 -2.9673
H -4.2253 -2.0908 0.0348
H -5.3151 -1.5865 1.3242
O -0.9427 1.0557 0.7243
H 5.1109 0.9870 -2.3337
H -0.1085 0.7348 -1.7708
Si -3.2031 -0.2848 1.3994
H -2.5427 1.0933 -0.5741
C 3.6892 -0.6237 -1.9367
H -5.1434 -0.5928 -0.1199
C 3.8992 1.4111 -0.5581
C -2.0380 0.3552 0.0605
H 1.1511 -1.0812 -2.6211
H 2.1401 1.5140 -1.7736
H 4.1296 2.4608 -0.7371
C -4.5998 -1.2253 0.5838
C -0.0046 -0.1059 -1.0763
C -3.8634 1.1708 2.3596
H 0.9881 -2.0242 -1.1504
C 2.4770 -0.4479 -1.0250

**C[Si](C)(C)[C@@H]1C[C@@H]2CCC[C@@H]([N+](=O)[O-])[C@@H]2C[C@H](COC(F)(F)F)N1, C15H27F3N2O3Si**

Vibrational wavenumbers, cm⁻¹: 8, 16, 28, 32, 41, 50, 71, 90, 106, 127, 136, 144, 149, 155, 159, 168, 176, 189, 195, 215, 226, 244, 259, 268, 272, 321, 369, 376, 389, 418, 440, 445, 467, 472, 499, 528, 555, 583, 589, 626, 627, 632, 660, 679, 697, 699, 703, 729, 759, 762, 778, 782, 811, 851, 858, 864, 865, 881, 885, 893, 911, 924, 938, 955, 975, 1024, 1036, 1052, 1075, 1079, 1088, 1099, 1120, 1143, 1146, 1156, 1181, 1193, 1200, 1207, 1228, 1244, 1260, 1271, 1284, 1288, 1290, 1291, 1296, 1297, 1310, 1327, 1332, 1335, 1351, 1365, 1366, 1382, 1389, 1391, 1392, 1401, 1404, 1412, 1421, 1442, 1457, 1460, 1461, 1469, 1472, 1477, 1478, 1479, 1488, 1498, 1508, 1511, 1535, 1599, 2914, 2932, 3009, 3015, 3019, 3021, 3023, 3027, 3027, 3038, 3044, 3060, 3061, 3064, 3068, 3071, 3085, 3092, 3104, 3106, 3109, 3110, 3112, 3114, 3124, 3128, 3524
Zero-point energy: 1113.6 kJ/mol
Entropy at 298.15 K (vibrations below 60 cm^-1 counted as 60): 721.5 J/(mol K)
Rotational constants (GHz): 0.248, 0.131, 0.099

51
C[Si](C)(C)[C@@H]1C[C@@H]2CCC[C@@H]([N+](=O)[O-])[C@@H]2C[C@H](COC(F)(F)F)N1 C15H27F3N2O3Si
C 0.6697 -0.3783 -1.7280
C -0.5748 -1.2124 -1.3936
C -1.2080 -0.8502 -0.0392
H -1.3051 -0.9924 -2.1792
O 0.6527 -1.1876 -5.2395
O -0.2883 0.4186 -4.1437
C -2.6075 -0.3375 2.9456
C 3.2906 2.3937 3.0520
H -2.9357 -1.2686 2.4820
C -3.9848 1.2378 0.6982
C 2.6504 1.0291 1.2549
C 1.6951 -0.3178 -0.5867
H -1.1282 2.5322 3.2074
H -1.6611 -0.5308 3.4523
H 0.5847 -4.2277 -2.6994
H -3.8865 2.0460 -0.0278
N 0.2751 0.7055 1.1729
F 4.5463 2.5176 2.6051
O 2.4127 2.1990 2.0633
C -1.0163 0.5803 0.4793
H 0.3472 0.6430 -1.9272
H -0.8043 -1.5079 0.7352
H -3.3458 -0.0633 3.7008
H 1.6950 -1.2385 0.0015
H 2.2454 -0.3067 -3.1990
H -4.8198 1.4817 1.3570
C -0.2888 -2.7146 -1.4293
F 3.2997 1.3913 3.9379
H -1.0933 1.2910 -0.3621
C 1.6206 -2.3666 -3.0046
Si -2.4120 1.0229 1.6826
H 2.3425 -2.5455 -2.2033
H -2.2738 -1.0871 -0.1134
H 3.5652 1.1777 0.6823
H -2.8271 2.9701 3.1449
H -0.3478 -3.0240 -3.5650
H 2.7448 0.1584 1.9035
C 1.4565 0.8700 0.3408
H 2.6994 -0.2097 -1.0080
H 0.2481 1.4957 1.8049
H -1.7608 3.4182 1.8171
H 2.0882 -2.6596 -3.9407
H 0.3776 -2.9697 -0.5987
C 1.3331 -0.8762 -3.0105
H -4.2499 0.3304 0.1540
H 1.3898 1.7736 -0.2872
N 0.4801 -0.5263 -4.2284
C 0.3504 -3.1638 -2.7362
C -1.9854 2.6308 2.5388
H -1.2203 -3.2561 -1.2517
F 2.9642 3.5042 3.6883

**C[Si](C)(C)[C@@H]1C[C@@H]2CCC[C@H]([N+](=O)[O-])[C@@H]2C[C@@H](COC(F)(F)F)N1, C15H27F3N2O3Si**

Vibrational wavenumbers, cm⁻¹: 11, 14, 29, 34, 47, 52, 72, 82, 114, 118, 136, 144, 149, 154, 174, 184, 186, 195, 204, 208, 217, 247, 266, 271, 294, 311, 322, 342, 357, 425, 442, 445, 460, 487, 505, 526, 550, 582, 590, 618, 627, 632, 680, 684, 693, 698, 703, 716, 752, 761, 771, 789, 810, 858, 859, 862, 866, 878, 884, 898, 917, 923, 942, 949, 972, 1011, 1030, 1040, 1051, 1079, 1086, 1107, 1119, 1140, 1156, 1168, 1187, 1198, 1201, 1220, 1233, 1253, 1265, 1273, 1288, 1290, 1293, 1296, 1298, 1306, 1313, 1315, 1325, 1337, 1340, 1348, 1372, 1378, 1387, 1392, 1396, 1400, 1407, 1419, 1426, 1439, 1458, 1461, 1462, 1472, 1473, 1478, 1483, 1492, 1498, 1502, 1509, 1513, 1519, 1601, 2962, 2985, 2993, 3017, 3023, 3024, 3026, 3026, 3027, 3032, 3059, 3063, 3066, 3071, 3074, 3078, 3089, 3093, 3103, 3106, 3107, 3109, 3110, 3111, 3114, 3124, 3530
Zero-point energy: 1114.4 kJ/mol
Entropy at 298.15 K (vibrations below 60 cm^-1 counted as 60): 720.5 J/(mol K)
Rotational constants (GHz): 0.243, 0.152, 0.106

51
C[Si](C)(C)[C@@H]1C[C@@H]2CCC[C@H]([N+](=O)[O-])[C@@H]2C[C@@H](COC(F)(F)F)N1 C15H27F3N2O3Si
H 1.6537 1.4492 -0.0783
H -0.0752 0.2366 4.4282
C 4.2844 0.5065 -1.9571
C -2.8722 -0.1529 -1.9839
H -2.9016 -2.0057 1.4136
H -1.2080 -0.3165 2.3161
H -1.8491 -2.5112 0.1084
C -0.3867 -0.6372 -1.6477
C 0.9072 -0.2316 -0.9026
C -0.8134 -0.2970 1.2967
H -0.2221 -1.2110 1.1983
Si 1.3796 0.9870 2.5503
H 1.8439 -1.4579 2.6550
C -3.8078 -1.9246 -0.5474
C 2.4660 2.4863 2.2868
C 1.9998 -0.0466 -1.9292
H -0.1421 1.9898 4.2378
F 5.3365 0.6231 -1.1658
H -4.6169 -1.2692 -0.2121
C -2.0033 -0.3768 0.3351
H -0.4834 -1.7244 -1.6339
F 4.5616 -0.4040 -2.8961
C -1.6369 0.0479 -1.0960
H -2.7647 0.3328 0.6819
O -2.4280 -0.5275 -4.2608
N -2.5354 0.3091 -3.3767
H -4.2776 -1.6310 -2.6469
O 3.2309 0.1665 -1.2071
O -2.3543 1.5084 -3.5234
H -2.6676 -2.2571 -2.3534
H -0.5494 1.8155 1.2604
H 3.0590 2.4124 1.3734
C -3.4203 -1.5639 -1.9783
C -2.6131 -1.7778 0.3853
H -4.1935 -2.9434 -0.5165
H -3.6391 0.5509 -1.6585
H 3.1686 2.5908 3.1153
H 1.7870 0.8245 -2.5502
F 4.1084 1.6701 -2.5922
H 1.8773 3.4032 2.2329
C 0.5198 1.1229 4.2051
N 0.7439 1.0187 -0.1781
H 1.2251 -1.0538 -0.2504
H -0.2795 -0.3521 -2.6985
C 0.0911 0.9283 1.1591
H 2.9228 -0.6493 1.5102
C 2.4325 -0.5559 2.4812
H 2.1005 -0.9351 -2.5511
H -1.4251 1.1165 -1.0869
H 1.2525 1.2367 5.0059
H 3.2142 -0.5202 3.2420

**C[Si](C)(C)[C@@H]1C[C@@H]2CCC[C@@H]2CCS1, C12H24SSi**

Vibrational wavenumbers, cm⁻¹: 17, 28, 78, 89, 121, 136, 151, 157, 159, 176, 191, 215, 230, 239, 246, 272, 302, 321, 358, 427, 460, 505, 558, 580, 623, 663, 679, 687, 700, 710, 734, 751, 777, 781, 853, 863, 864, 875, 880, 903, 925, 947, 948, 979, 1022, 1026, 1047, 1057, 1080, 1099, 1112, 1148, 1170, 1179, 1206, 1238, 1253, 1258, 1286, 1288, 1291, 1296, 1309, 1314, 1318, 1340, 1350, 1351, 1367, 1378, 1390, 1399, 1455, 1459, 1460, 1465, 1467, 1470, 1476, 1478, 1491, 1492, 1497, 1513, 2989, 3001, 3004, 3012, 3021, 3022, 3027, 3027, 3028, 3028, 3031, 3038, 3061, 3069, 3088, 3088, 3092, 3101, 3106, 3108, 3110, 3114, 3115, 3121
Zero-point energy: 884.4 kJ/mol
Entropy at 298.15 K (vibrations below 60 cm^-1 counted as 60): 550.3 J/(mol K)
Rotational constants (GHz): 0.892, 0.339, 0.275

38
C[Si](C)(C)[C@@H]1C[C@@H]2CCC[C@@H]2CCS1 C12H24SSi
H -2.7929 -2.8150 -2.3029
H 2.8638 1.8446 -0.6553
H -2.3871 -1.6779 2.3990
H -2.7252 -0.3480 0.1691
C -1.4620 -1.7141 -0.9452
Si 1.7624 1.4456 1.5509
H -0.9885 -2.3973 1.6136
S -0.7115 -0.0939 2.2120
C -2.3235 -1.3595 0.2629
C -2.3267 -1.8339 -2.2146
H -3.1844 -2.0354 0.2425
C 2.4216 0.9877 3.2345
H 0.0457 3.0576 2.3076
H 3.6585 0.5408 0.2287
H 1.1283 -0.8119 0.8835
H 1.5610 3.8841 1.9349
H 1.6278 0.9703 3.9808
H -1.0230 -2.6950 -0.7418
H 0.6219 -1.3417 -1.3648
C -0.2971 -0.7481 -1.3402
H 0.6984 1.0809 -0.9925
C -1.3911 -1.4855 -3.3652
C -0.6066 -0.3175 -2.7825
H -0.7181 -2.3214 -3.5706
H -0.9172 1.0635 -0.3268
C 0.5514 0.1201 0.9416
H 0.4932 3.3655 0.6308
H -3.1301 -1.0926 -2.1709
H 3.9416 2.2184 0.6847
C 3.1824 1.5170 0.3345
C -0.0175 0.4555 -0.4468
H -1.9138 -1.2417 -4.2891
C -1.6418 -1.5219 1.6181
H 3.1790 1.7042 3.5569
H 2.8820 -0.0014 3.2173
H 0.2966 -0.0671 -3.3393
H -1.2421 0.5733 -2.7669
C 0.8846 3.0915 1.6117

**C[Si](C)(C)[C@@H]1C[C@@H]2CCC[C@H]2CCS1, C12H24SSi**

Vibrational wavenumbers, cm⁻¹: 26, 52, 88, 108, 122, 139, 153, 164, 166, 175, 191, 207, 220, 239, 254, 266, 290, 324, 341, 421, 463, 510, 553, 605, 634, 650, 679, 698, 702, 706, 731, 757, 772, 788, 840, 857, 862, 864, 880, 907, 921, 936, 977, 978, 1003, 1024, 1054, 1072, 1084, 1101, 1117, 1136, 1163, 1167, 1214, 1230, 1251, 1266, 1286, 1288, 1290, 1295, 1307, 1311, 1318, 1331, 1342, 1349, 1358, 1376, 1388, 1400, 1456, 1459, 1460, 1466, 1468, 1469, 1476, 1479, 1489, 1493, 1497, 1514, 2989, 2991, 3000, 3007, 3019, 3026, 3027, 3028, 3035, 3042, 3046, 3049, 3054, 3068, 3088, 3089, 3103, 3104, 3106, 3108, 3109, 3113, 3114, 3122
Zero-point energy: 884.7 kJ/mol
Entropy at 298.15 K (vibrations below 60 cm^-1 counted as 60): 547.5 J/(mol K)
Rotational constants (GHz): 0.943, 0.333, 0.279

38
C[Si](C)(C)[C@@H]1C[C@@H]2CCC[C@H]2CCS1 C12H24SSi
S -0.6132 -0.2010 1.9520
C 2.7801 -2.3226 -0.4272
H -4.5500 -0.1368 -0.2241
H -1.9648 3.0928 -1.4135
C 2.0380 -1.1511 1.7139
C 3.3574 -1.4012 -1.5042
C 2.1379 -0.6011 -1.9452
H -2.3210 1.6272 -2.3294
H 4.0964 -0.7251 -1.0674
H 1.2157 -0.1412 3.4423
H 2.3435 -3.2025 -0.9016
H -0.1780 1.7255 0.6520
C -3.1429 2.2261 1.5498
H -0.5683 -0.7594 -1.0893
H -3.4156 -0.9749 0.8379
H -0.0928 0.8451 -1.6249
C 1.6771 -1.4914 0.2721
C 1.1506 -0.0858 2.3560
C 1.4536 -0.2476 -0.6224
C -0.0135 0.1372 -0.7925
C -2.6108 2.2142 -1.4574
H 1.4747 -1.2373 -2.5403
H 1.9936 0.6035 -0.1892
C -0.6844 0.7783 0.4256
H -4.1689 2.5497 1.3670
H -2.5333 3.1182 1.7023
H 1.9966 -2.0657 2.3089
H 3.5340 -2.6768 0.2764
H 2.3779 0.2794 -2.5416
Si -2.5050 1.2135 0.1191
H -3.6327 2.5626 -1.6166
H 1.4675 0.9169 2.0676
H -3.1253 1.6491 2.4740
C -3.4947 -0.3597 -0.0591
H 3.0740 -0.7971 1.7539
H 0.7480 -2.0626 0.2929
H -3.1443 -0.9544 -0.9039
H 3.8429 -1.9438 -2.3140